## Tautomers (computed, gas phase, 298.15 K, from a machine-learned potential, ±0.3 kcal/mol)

| tautomer A | tautomer B | ΔH (A to B) (kcal/mol) | ΔG (A to B) (kcal/mol) | B at equilibrium (%) |
| --- | --- | --- | --- | --- |
| C=CCCN=O | C=CCC=NO | -15.2 | -15.2 | >99 |